Computed enthalpies of isomers (isolated molecules, 298.15 K):

C8H13N3 (±0.5 kcal/mol)

isomer: ΔH relative to the lowest isomer listed (kcal/mol)
CN(C)c1cc(CN)ccn1: 0.0
CN(C)c1ccnc(CN)c1: 1.7

C12H23NO (±0.2 kcal/mol)

CC[C@@H]1C[C@@H](/C=C\N)OC[C@H]1C(C)C: 0.0
CC[C@@H]1C[C@@H](/C=C\N)OC[C@@H]1C(C)C: 1.3
CC[C@@H]1C[C@@H](/C=C/N)OC[C@@H]1C(C)C: 2.8
CC[C@@H]1C[C@H](/C=C/N)OC[C@@H]1C(C)C: 3.3